Electron affinities of radicals (computed, isolated molecules, 298.15 K, ±0.5 kcal/mol)

| radical | anion | electron affinity (kcal/mol) |
| --- | --- | --- |
| [CH2]S(=O)(=O)CC=CC(=O)O | [CH2-]S(=O)(=O)CC=CC(=O)O | 67.2 |
| CS(=O)(=O)[CH]C=CC(=O)O | CS(=O)(=O)[CH-]C=CC(=O)O | 66.7 |
| CS(=O)(=O)CC=CC([O])=O | CS(=O)(=O)CC=CC(=O)[O-] | 95.8 |
| N#C[CH]c1[nH]nc(C(F)(F)F)c1Cl | N#C[CH-]c1[nH]nc(C(F)(F)F)c1Cl | 63.4 |
| N#CCC1=C(Cl)C(C(F)(F)F)=N[N]1 | N#CCc1[n-]nc(C(F)(F)F)c1Cl | 98.0 |
| [O]c1ccc(C=O)cn1 | O=Cc1ccc([O-])nc1 | 80.8 |
| [O]CCc1ncnc2c1CCC2 | [O-]CCc1ncnc2c1CCC2 | 54.2 |
| [O]C(=O)CSSCC1CC1 | O=C([O-])CSSCC1CC1 | 86.8 |
| O=C(O)[CH]SSCC1CC1 | O=C(O)[CH-]SSCC1CC1 | 56.3 |
| [NH]CCC(N)CC(F)(F)F | [NH-]CCC(N)CC(F)(F)F | 30.7 |
| [NH]C(CCN)CC(F)(F)F | [NH-]C(CCN)CC(F)(F)F | 32.0 |
| N#C[CH]NC(=O)NCc1ccccc1 | N#C[CH-]NC(=O)NCc1ccccc1 | 44.8 |
| N#CC[N]C(=O)NCc1ccccc1 | N#CC[N-]C(=O)NCc1ccccc1 | 73.3 |
| N#CCNC(=O)[N]Cc1ccccc1 | N#CCNC(=O)[N-]Cc1ccccc1 | 72.1 |
| C=C[C](NC=CF)C(C)=O | C=C[C-](NC=CF)C(C)=O | 39.2 |
| C=CC([N]C=CF)C(C)=O | C=CC([N-]C=CF)C(C)=O | 41.5 |
| [CH2]C(=O)C(C=C)NC=CF | C=CC(NC=CF)C([CH2-])=O | 53.9 |
| CC(C)C1=NN=N[N]1 | CC(C)c1nnn[n-]1 | 90.0 |